Distorted molecules, calculated forces (eV/Å, ±0.009) and positions (Å). Atoms in the order of the SMILES, hydrogens last

# COC/C=C\C=C\CC#N

Energy above the relaxed shape: 0.14 eV

atom Fx Fy Fz x y z
C1 3.38 0.07 0.22 1.38 -2.04 1.63
O2 0.08 0.11 0.07 1.78 -0.93 2.40
C3 0.02 -0.02 0.02 1.38 0.30 1.81
C4 -0.01 -0.01 -0.02 -0.10 0.52 1.93
C5 0.04 0.00 0.00 -0.98 0.65 0.93
C6 0.01 0.00 -0.01 -0.67 0.61 -0.49
C7 -0.02 0.00 -0.02 -1.61 0.77 -1.43
C8 -0.01 0.00 0.00 -1.37 0.72 -2.91
C9 0.06 -0.01 -0.01 0.02 0.44 -3.26
N10 -0.05 0.01 0.01 1.13 0.22 -3.50
H11 0.08 -0.01 0.01 1.82 -2.00 0.63
H12 0.07 0.01 -0.01 1.74 -2.93 2.14
H13 -3.61 -0.16 -0.30 0.38 -2.09 1.54
H14 0.00 0.00 -0.01 1.91 1.07 2.36
H15 -0.01 0.00 0.00 1.71 0.33 0.77
H16 0.00 0.00 0.01 -0.47 0.55 2.95
H17 -0.03 0.00 0.00 -2.02 0.81 1.18
H18 -0.01 0.00 0.01 0.35 0.42 -0.80
H19 0.01 0.00 0.00 -2.64 0.96 -1.14
H20 0.01 0.00 0.00 -1.65 1.67 -3.37
H21 0.01 0.00 0.01 -1.99 -0.05 -3.37

# O=C(O)N(Oc1ccccc1)c1ccccc1

Energy above the relaxed shape: 1.42 eV

atom Fx Fy Fz x y z
O1 -0.03 0.00 0.00 -2.99 0.51 -1.62
C2 -0.09 0.03 0.02 -1.88 0.05 -1.76
O3 0.04 -0.02 0.06 -1.27 -0.08 -2.95
N4 0.47 -0.34 0.36 -1.07 -0.38 -0.74
O5 0.04 -0.01 -0.03 0.09 -1.01 -1.12
C6 -0.01 -0.01 0.02 1.20 -0.18 -1.11
C7 0.00 0.01 -0.01 2.37 -0.77 -1.58
C8 -0.03 0.04 0.02 3.54 -0.03 -1.61
C9 -0.03 -0.04 -0.01 3.55 1.29 -1.17
C10 0.02 0.02 0.00 2.37 1.86 -0.70
C11 0.01 -0.02 -0.01 1.19 1.13 -0.66
C12 -3.72 2.85 -1.73 -1.41 -0.49 0.64
C13 -0.66 0.55 -0.42 -2.53 0.16 1.17
C14 -0.07 0.02 0.07 -2.80 0.04 2.53
C15 -0.38 0.05 0.96 -1.97 -0.70 3.36
C16 -2.06 0.36 4.70 -0.85 -1.33 2.82
C17 9.48 -5.27 -5.03 -0.74 -1.13 1.55
H18 -0.02 0.01 0.00 -1.90 0.28 -3.59
H19 0.00 0.00 0.01 2.33 -1.80 -1.93
H20 0.02 -0.01 0.00 4.45 -0.48 -1.98
H21 0.01 0.01 0.01 4.46 1.87 -1.19
H22 0.00 0.00 0.00 2.37 2.88 -0.35
H23 0.00 0.00 0.00 0.28 1.58 -0.29
H24 -0.10 0.04 0.08 -3.18 0.73 0.53
H25 0.03 -0.02 -0.01 -3.67 0.54 2.93
H26 -0.10 0.07 0.03 -2.18 -0.79 4.42
H27 0.10 0.02 -0.38 -0.19 -1.91 3.45
H28 -2.90 1.67 1.32 0.29 -1.72 1.05

# C=C(C)/C=C/C=C\C=C/C(=O)OC

Energy above the relaxed shape: 5.93 eV

atom Fx Fy Fz x y z
C1 4.40 -0.70 -6.42 1.35 -1.77 -4.77
C2 -3.27 -0.31 5.70 0.68 -1.63 -3.73
C3 -2.56 1.80 2.12 -0.62 -2.38 -3.47
C4 2.39 2.25 0.10 1.18 -0.82 -2.68
C5 -1.26 -1.96 -0.03 0.52 -0.48 -1.57
C6 -1.01 2.52 4.75 1.16 0.39 -0.67
C7 5.78 2.17 -0.34 0.51 0.72 0.62
C8 -0.92 -2.32 -4.27 -0.64 0.24 1.22
C9 5.14 6.24 5.09 -1.24 0.49 2.32
C10 11.58 -2.04 -14.82 -0.79 1.56 3.55
O11 -5.19 -1.61 2.42 0.40 2.13 3.31
O12 -5.62 -0.24 6.83 -1.52 1.61 4.45
C13 -4.28 4.67 3.89 -0.99 2.41 5.43
H14 -0.59 0.37 1.24 2.32 -1.37 -5.13
H15 -0.92 -1.27 -1.40 1.02 -2.41 -5.51
H16 -0.06 -0.04 -0.55 -0.94 -2.99 -4.30
H17 2.44 -2.59 -0.73 -1.53 -1.50 -3.24
H18 0.51 1.43 -1.46 -0.66 -3.08 -2.54
H19 -2.37 -1.29 0.05 2.24 -0.29 -2.82
H20 2.05 1.76 -0.22 -0.47 -1.07 -1.33
H21 -2.38 -1.43 0.40 2.18 0.94 -0.91
H22 -0.93 -1.42 -2.74 1.06 1.40 1.46
H23 0.20 -0.16 -0.12 -1.26 -0.43 0.61
H24 -7.13 -3.26 1.59 -2.08 0.20 2.60
H25 1.07 -0.88 0.42 -0.02 2.19 5.76
H26 2.76 -0.37 -1.89 -1.88 2.44 6.29
H27 0.20 -1.33 0.41 -0.99 3.48 5.05